## Interaction energies (computed, isolated molecules, molecules kept rigid in the shapes that they have in contact, zero with the same shapes far apart, machine-learned potential, ±0.4 kJ/mol)

### O/N=C/F and hydrogen chloride (Cl), N···Cl

distance (Å): energy (kJ/mol)
2.72: -6.8
2.92: -22.0
3.12: -25.3
3.32: -23.6
3.52: -20.0
3.82: -14.3
4.12: -9.7
4.62: -5.0
5.12: -2.6
6.12: -0.8
7.12: -0.3
9.12: -0.1

### ethane (CC) and benzonitrile (N#Cc1ccccc1), C···C

3.13: -4.2
3.33: -9.0
3.53: -10.0
3.73: -9.4
3.93: -8.2
4.23: -6.2
4.53: -4.5
5.03: -2.6
5.53: -1.5
6.53: -0.6
7.53: -0.3
9.53: -0.1